# Calculated enthalpies of homolysis (gas phase, 298.15 K, ±2 kJ/mol)

## CC(=O)CC(C)=C=O

| bond | radicals formed | enthalpy of homolysis (kJ/mol) |
| --- | --- | --- |
| C-C | methyl radical ([CH3]) + CC(=C=O)C[C]=O | 352 |
| C-C | acetyl radical (C[C]=O) + [CH2]C(C)=C=O | 298 |
| C-C | [CH2]C(C)=O + C[C]=C=O | 347 |
| C-C | CC(=O)C[C]=C=O + methyl radical ([CH3]) | 378 |
| C-H | [CH2]C(=O)CC(C)=C=O + hydrogen atom ([H]) | 404 |
| C-H | CC(=O)[CH]C(C)=C=O + hydrogen atom ([H]) | 336 |
| C-H | [CH2]C(=C=O)CC(C)=O + hydrogen atom ([H]) | 378 |

## OCCC1C2C=CC=CC21

| bond | radicals formed | enthalpy of homolysis (kJ/mol) |
| --- | --- | --- |
| C-O | hydroxyl radical ([OH]) + [CH2]CC1C2C=CC=CC21 | 396 |
| C-C | [CH2]O + [CH2]C1C2C=CC=CC12 | 349 |
| C-C | [CH2]CO + [CH]1C2C=CC=CC12 | 416 |
| O-H | [O]CCC1C2C=CC=CC21 + hydrogen atom ([H]) | 440 |
| C-H | O[CH]CC1C2C=CC=CC21 + hydrogen atom ([H]) | 401 |
| C-H | OC[CH]C1C2C=CC=CC12 + hydrogen atom ([H]) | 404 |
| C-H | OCC[C]1C2C=CC=CC12 + hydrogen atom ([H]) | 442 |
| C-H | OCCC1[C]2C=CC=CC21 + hydrogen atom ([H]) | 431 |
| C-H | OCCC1C2[C]=CC=CC21 + hydrogen atom ([H]) | 459 |
| C-H | OCCC1C2C=[C]C=CC21 + hydrogen atom ([H]) | 468 |

## CC(=O)Oc1cc(Br)no1

| bond | radicals formed | enthalpy of homolysis (kJ/mol) |
| --- | --- | --- |
| C-C | methyl radical ([CH3]) + O=[C]Oc1cc(Br)no1 | 407 |
| C-O | acetyl radical (C[C]=O) + [O]c1cc(Br)no1 | 276 |
| C-O | CC([O])=O + Brc1c[c]on1 | 442 |
| C-Br | CC(=O)Oc1c[c]no1 + bromine atom ([Br]) | 346 |
| C-H | [CH2]C(=O)Oc1cc(Br)no1 + hydrogen atom ([H]) | 411 |
| C-H | CC(=O)Oc1[c]c(Br)no1 + hydrogen atom ([H]) | 516 |

## COC(=O)OCS(C)(=O)=O

| bond | radicals formed | enthalpy of homolysis (kJ/mol) |
| --- | --- | --- |
| C-O | methyl radical ([CH3]) + CS(=O)(=O)COC([O])=O | 377 |
| C-O | methoxy radical (C[O]) + CS(=O)(=O)CO[C]=O | 434 |
| C-O | CO[C]=O + CS(=O)(=O)C[O] | 425 |
| C-O | COC([O])=O + [CH2]S(C)(=O)=O | 366 |
| C-S | [CH2]OC(=O)OC + C[S](=O)=O | 280 |
| C-S | COC(=O)OC[S](=O)=O + methyl radical ([CH3]) | 301 |
| C-H | [CH2]OC(=O)OCS(C)(=O)=O + hydrogen atom ([H]) | 421 |
| C-H | COC(=O)O[CH]S(C)(=O)=O + hydrogen atom ([H]) | 416 |
| C-H | [CH2]S(=O)(=O)COC(=O)OC + hydrogen atom ([H]) | 438 |

## COC(=O)C(F)NC(=O)c1ccccc1

| bond | radicals formed | enthalpy of homolysis (kJ/mol) |
| --- | --- | --- |
| C-O | methyl radical ([CH3]) + [O]C(=O)C(F)NC(=O)c1ccccc1 | 380 |
| C-O | methoxy radical (C[O]) + O=[C]C(F)NC(=O)c1ccccc1 | 430 |
| C-C | CO[C]=O + O=C(N[CH]F)c1ccccc1 | 374 |
| C-F | COC(=O)[CH]NC(=O)c1ccccc1 + fluorine atom ([F]) | 403 |
| C-N | COC(=O)[CH]F + [NH]C(=O)c1ccccc1 | 388 |
| C-N | COC(=O)C([NH])F + O=[C]c1ccccc1 | 408 |
| C-C | COC(=O)C(F)N[C]=O + phenyl radical ([c]1ccccc1) | 430 |
| C-H | [CH2]OC(=O)C(F)NC(=O)c1ccccc1 + hydrogen atom ([H]) | 419 |
| C-H | COC(=O)[C](F)NC(=O)c1ccccc1 + hydrogen atom ([H]) | 388 |
| N-H | COC(=O)C(F)[N]C(=O)c1ccccc1 + hydrogen atom ([H]) | 457 |
| C-H | COC(=O)C(F)NC(=O)c1[c]cccc1 + hydrogen atom ([H]) | 481 |
| C-H | COC(=O)C(F)NC(=O)c1c[c]ccc1 + hydrogen atom ([H]) | 473 |
| C-H | COC(=O)C(F)NC(=O)c1cc[c]cc1 + hydrogen atom ([H]) | 473 |

## C=CC1(N(C)C)CCc2c(csc2S(C)(=O)=O)C1

| bond | radicals formed | enthalpy of homolysis (kJ/mol) |
| --- | --- | --- |
| C-C | vinyl radical ([CH]=C) + CN(C)[C]1CCc2c(csc2S(C)(=O)=O)C1 | 384 |
| C-N | C=C[C]1CCc2c(csc2S(C)(=O)=O)C1 + C[N]C | 259 |
| C-N | C=CC1([N]C)CCc2c(csc2S(C)(=O)=O)C1 + methyl radical ([CH3]) | 321 |
| C-S | C=CC1(N(C)C)CCc2[c]scc2C1 + C[S](=O)=O | 366 |
| C-S | C=CC1(N(C)C)CCc2c(csc2[S](=O)=O)C1 + methyl radical ([CH3]) | 302 |
| C-H | [CH]=CC1(N(C)C)CCc2c(csc2S(C)(=O)=O)C1 + hydrogen atom ([H]) | 463 |
| C-H | C=[C]C1(N(C)C)CCc2c(csc2S(C)(=O)=O)C1 + hydrogen atom ([H]) | 446 |
| C-H | [CH2]N(C)C1(C=C)CCc2c(csc2S(C)(=O)=O)C1 + hydrogen atom ([H]) | 382 |
| C-H | C=CC1(N(C)C)[CH]Cc2c(csc2S(C)(=O)=O)C1 + hydrogen atom ([H]) | 412 |
| C-H | C=CC1(N(C)C)C[CH]c2c(csc2S(C)(=O)=O)C1 + hydrogen atom ([H]) | 362 |
| C-H | C=CC1(N(C)C)CCc2c([c]sc2S(C)(=O)=O)C1 + hydrogen atom ([H]) | 490 |
| C-H | [CH2]S(=O)(=O)c1scc2c1CCC(C=C)(N(C)C)C2 + hydrogen atom ([H]) | 434 |
| C-H | C=CC1(N(C)C)[CH]c2csc(S(C)(=O)=O)c2CC1 + hydrogen atom ([H]) | 366 |

## CS(=O)(=O)c1cscc1C=O

| bond | radicals formed | enthalpy of homolysis (kJ/mol) |
| --- | --- | --- |
| C-S | methyl radical ([CH3]) + O=Cc1cscc1[S](=O)=O | 305 |
| C-S | C[S](=O)=O + O=Cc1[c]csc1 | 350 |
| C-C | CS(=O)(=O)c1[c]csc1 + formyl radical ([CH]=O) | 422 |
| C-H | [CH2]S(=O)(=O)c1cscc1C=O + hydrogen atom ([H]) | 436 |
| C-H | CS(=O)(=O)c1[c]scc1C=O + hydrogen atom ([H]) | 503 |
| C-H | CS(=O)(=O)c1cs[c]c1C=O + hydrogen atom ([H]) | 496 |
| C-H | CS(=O)(=O)c1cscc1[C]=O + hydrogen atom ([H]) | 381 |

## CC(=O)Nc1c[nH]c2cc(C(C)C)ccc12

| bond | radicals formed | enthalpy of homolysis (kJ/mol) |
| --- | --- | --- |
| C-C | methyl radical ([CH3]) + CC(C)c1ccc2c(N[C]=O)c[nH]c2c1 | 372 |
| C-N | acetyl radical (C[C]=O) + CC(C)c1ccc2c([NH])c[nH]c2c1 | 331 |
| C-N | CC([NH])=O + CC(C)c1ccc2[c]c[nH]c2c1 | 486 |
| C-C | CC(=O)Nc1c[nH]c2c[c]ccc12 + isopropyl radical (C[CH]C) | 422 |
| C-C | C[CH]c1ccc2c(NC(C)=O)c[nH]c2c1 + methyl radical ([CH3]) | 316 |
| C-H | [CH2]C(=O)Nc1c[nH]c2cc(C(C)C)ccc12 + hydrogen atom ([H]) | 407 |
| N-H | CC(=O)[N]c1c[nH]c2cc(C(C)C)ccc12 + hydrogen atom ([H]) | 370 |
| C-H | CC(=O)Nc1[c][nH]c2cc(C(C)C)ccc12 + hydrogen atom ([H]) | 486 |
| N-H | CC(=O)NC1=C[N]c2cc(C(C)C)ccc21 + hydrogen atom ([H]) | 358 |
| C-H | CC(=O)Nc1c[nH]c2[c]c(C(C)C)ccc12 + hydrogen atom ([H]) | 473 |
| C-H | C[C](C)c1ccc2c(NC(C)=O)c[nH]c2c1 + hydrogen atom ([H]) | 362 |
| C-H | [CH2]C(C)c1ccc2c(NC(C)=O)c[nH]c2c1 + hydrogen atom ([H]) | 424 |
| C-H | CC(=O)Nc1c[nH]c2cc(C(C)C)[c]cc12 + hydrogen atom ([H]) | 471 |
| C-H | CC(=O)Nc1c[nH]c2cc(C(C)C)c[c]c12 + hydrogen atom ([H]) | 469 |